# Calculated molecules in contact (isolated molecules, best geometry found, against the relaxed molecules far apart, ±0.4 kJ/mol)

pair: interaction energy (kJ/mol); closest contact
O[C@@H]1CSCS1 with C1CCOC1 (tetrahydrofuran): -29.8; H···O 1.82 Å
C#C (acetylene) with C1CCCC1 (cyclopentane): -6.3; H···H 2.48 Å
C=NCC(N)=O with CN(C)C (trimethylamine): -28.5; H···N 2.01 Å
[Cl-] (chloride) with OCCO (ethylene glycol): -90.4; Cl···H 2.02 Å